**Computed isomers (isolated molecules, 298.15 K)**

**C9H14O (±0.009 eV)**

| isomer | enthalpy above the lowest of these (eV) |
| --- | --- |
| C1C[C@H]2C[C@@H]3OCC[C@]23C1 | 0.000 |
| C1C[C@H]2C[C@H]3OCC[C@@]23C1 | 1.132 |
| C1C[C@H]2C[C@H]3OCC[C@]23C1 | 1.347 |

**C11H19F2NS (±0.03 eV)**

| isomer | enthalpy above the lowest of these (eV) |
| --- | --- |
| CC(C)[C@H]1CS[C@@H]2[C@H]1CCCN2C(F)F | 0.000 |
| FC(F)[C@]12CCCC[C@H]1[C@@H](S)CCNC2 | 0.380 |
| CN[C@H]1C[C@@H]2C[C@H](C(F)F)C[C@H]2CCS1 | 0.396 |
| FC(F)[C@H]1CCC[C@@H]2SCCCNC[C@H]21 | 0.485 |

**C11H8ClF3O2 (±0.03 eV)**

| isomer | enthalpy above the lowest of these (eV) |
| --- | --- |
| O=C(/C=C(\O)c1ccc(Cl)cc1)CC(F)(F)F | 0.000 |
| O=C(CCl)CC(=O)c1ccc(C(F)(F)F)cc1 | 0.282 |
| O=C(CCC(=O)C(F)(F)F)c1ccc(Cl)cc1 | 0.368 |

**C7H14O3S (±0.009 eV)**

| isomer | enthalpy above the lowest of these (eV) |
| --- | --- |
| CS[C@H](O)[C@@H](O)CCC(C)=O | 0.000 |
| CS[C@H](O)[C@H](O)CCC(C)=O | 0.032 |

**C6H9F (±0.014 eV)**

| isomer | enthalpy above the lowest of these (eV) |
| --- | --- |
| F[C@H]1CC=CCC1 | 0.000 |
| F[C@H]1C=CCCC1 | 0.053 |
| C[C@H]1[C@H]2[C@@H](CF)[C@@H]12 | 2.230 |

**C4H12N4 (±0.016 eV)**

| isomer | enthalpy above the lowest of these (eV) |
| --- | --- |
| NN[C@H]1CCNCN1 | 0.000 |
| NNC1CNCNC1 | 0.210 |
| C[C@]1(N)C[C@@H](NN)N1 | 0.248 |
| NN1CCN(N)CC1 | 0.869 |